# Reaction thermochemistry (computed, gas phase, 298.15 K, machine-learned potential, ±4 kJ/mol)

reaction: type | reaction enthalpy (kJ/mol)
O=C(OCCl)C(O)Cc1ccccc1 + chlorine (ClCl) -> O=C(OCCl)C(O)(Cl)Cc1ccccc1 + hydrogen chloride (Cl): chlorination of a saturated carbon | -131.4